**Computed tautomers (isolated molecules, 298.15 K, from a machine-learned potential, ±2 kJ/mol)**

tautomer A: tautomer B; ΔH (A to B) (kJ/mol); ΔG (A to B) (kJ/mol)
CSCOC(O)=NCCl: CSCOC(=O)NCCl; -74.5; -76.5
CSCOC(O)=NCF: CSCOC(=O)NCF; -80.0; -81.1
CSCOC(O)=NCN(C)C: CSCOC(=O)NCN(C)C; -67.9; -70.2
CSCOC(O)=NCNC(C)=O: CSCOC(=O)NCNC(C)=O; -67.8; -69.5
C=C(O)NCN=C(O)OCSC: CSCOC(=O)NCNC(C)=O; -189.6; -191.9
C=C(O)NCNC(=O)OCSC: CSCOC(=O)NCNC(C)=O; -107.7; -107.4
CSCOC(=O)NCN=C(C)O: CSCOC(=O)NCNC(C)=O; -57.5; -57.1
CSCOC(O)=NCO: CSCOC(=O)NCO; -83.8; -85.5
CSCOC(O)=NCS: CSCOC(=O)NCS; -76.3; -78.6